Calculated enthalpies of homolysis (isolated molecules, 298.15 K, from a machine-learned potential, ±0.02 eV)

**C=CC(=CCCl)C1CC1**

| bond | radicals formed | enthalpy of homolysis (eV) |
| --- | --- | --- |
| C-Cl | [CH2]C=C(C=C)C1CC1 + chlorine atom, [Cl] | 2.786 |
| C-H | C=CC(=C[CH]Cl)C1CC1 + hydrogen atom, [H] | 3.449 |
| C-H | C=CC(=CCCl)[C]1CC1 + hydrogen atom, [H] | 4.155 |
| C-H | C=[C]C(=CCCl)C1CC1 + hydrogen atom, [H] | 4.325 |
| C-C | [CH]=C(C=C)C1CC1 + [CH2]Cl | 4.340 |
| C-C | C=C[C]=CCCl + [CH]1CC1 | 4.386 |
| C-H | C=CC(=CCCl)C1[CH]C1 + hydrogen atom, [H] | 4.717 |
| C-H | C=CC(=[C]CCl)C1CC1 + hydrogen atom, [H] | 4.785 |
| C-C | vinyl radical, [CH]=C + ClCC=[C]C1CC1 | 4.824 |
| C-H | [CH]=CC(=CCCl)C1CC1 + hydrogen atom, [H] | 4.841 |

**C=CC(=CCN)C1CC1**

| bond | radicals formed | enthalpy of homolysis (eV) |
| --- | --- | --- |
| C-N | [CH2]C=C(C=C)C1CC1 + amino radical, [NH2] | 2.794 |
| C-H | C=CC(=C[CH]N)C1CC1 + hydrogen atom, [H] | 3.126 |
| C-C | [CH]=C(C=C)C1CC1 + [CH2]N | 4.040 |
| C-H | C=CC(=CCN)[C]1CC1 + hydrogen atom, [H] | 4.158 |
| C-C | C=C[C]=CCN + [CH]1CC1 | 4.316 |
| C-H | C=[C]C(=CCN)C1CC1 + hydrogen atom, [H] | 4.319 |
| N-H | C=CC(=CC[NH])C1CC1 + hydrogen atom, [H] | 4.348 |
| C-H | C=CC(=CCN)C1[CH]C1 + hydrogen atom, [H] | 4.686 |
| C-H | C=CC(=[C]CN)C1CC1 + hydrogen atom, [H] | 4.706 |
| C-C | vinyl radical, [CH]=C + NCC=[C]C1CC1 | 4.785 |
| C-H | [CH]=CC(=CCN)C1CC1 + hydrogen atom, [H] | 4.834 |